One bond to hydrogen stretched or pressed: calculated positions (Å) and forces (eV/Å, ±0.009); atoms in the order of the SMILES, hydrogens last

molecule	bond	relaxed length (Å)	length (Å)	force on H, away from its neighbour (eV/Å)	energy above the relaxed shape (eV)
O[C@H](COc1ccccc1)[C@H](O)c1ccncc1	O12–H29	0.959	0.883	5.141	0.178
CC(=O)OOCc1ccc(C(F)(F)F)cc1	C1–H19	1.087	1.412	-4.611	1.012
C=C[C@H](Cc1ccccc1)O/C=C\c1cccs1	C9–H28	1.080	0.952	6.629	0.377
O=[N+]([O-])/C=C\C=C/[C@H]1CO1	C9–H17	1.083	1.299	-4.069	0.542

O[C@H](COc1ccccc1)[C@H](O)c1ccncc1

atom x y z Fx Fy Fz
O1 -1.498 1.324 -2.685 0.004 0.014 0.001
C2 -0.301 1.060 -1.991 0.010 -0.032 0.017
C3 -0.372 -0.341 -1.432 -0.006 -0.004 -0.020
O4 -1.285 -0.348 -0.350 0.007 0.018 -0.019
C5 -1.431 -1.516 0.334 0.012 -0.030 0.004
C6 -0.767 -2.698 0.021 0.006 0.010 -0.027
C7 -0.990 -3.832 0.801 -0.014 0.018 0.027
C8 -1.858 -3.796 1.882 0.015 -0.035 -0.017
C9 -2.519 -2.607 2.184 -0.017 0.015 0.025
C10 -2.309 -1.472 1.418 -0.012 0.005 0.007
C11 -0.074 2.121 -0.914 -0.007 -0.043 -0.077
O12 -0.048 3.349 -1.636 0.208 -3.894 -3.240
C13 1.200 1.881 -0.147 0.000 0.009 -0.013
C14 2.429 2.311 -0.638 0.025 -0.002 0.016
C15 3.578 2.028 0.091 0.019 0.016 -0.025
N16 3.583 1.359 1.246 -0.006 0.000 0.003
C17 2.397 0.952 1.708 -0.003 -0.018 0.011
C18 1.191 1.186 1.058 0.000 0.003 0.005
H19 -1.492 2.264 -2.891 0.001 -0.007 -0.004
H20 0.558 1.099 -2.675 -0.009 0.000 0.013
H21 0.620 -0.650 -1.092 0.003 0.002 0.009
H22 -0.708 -1.018 -2.221 -0.002 0.009 0.006
H23 -0.089 -2.754 -0.817 -0.010 0.004 0.014
H24 -0.472 -4.748 0.554 0.007 -0.015 -0.006
H25 -2.022 -4.680 2.480 -0.002 0.013 -0.002
H26 -3.201 -2.564 3.021 0.009 0.000 -0.013
H27 -2.818 -0.544 1.635 0.001 -0.003 0.001
H28 -0.926 2.096 -0.234 -0.008 0.020 -0.003
H29 -0.084 4.016 -1.058 -0.213 3.927 3.312
H30 2.489 2.866 -1.563 -0.004 0.000 -0.007
H31 4.545 2.355 -0.271 -0.018 -0.006 0.006
H32 2.413 0.412 2.646 -0.003 0.006 -0.005
H33 0.263 0.825 1.481 0.005 0.002 0.001

CC(=O)OOCc1ccc(C(F)(F)F)cc1

atom x y z Fx Fy Fz
C1 3.569 -0.514 0.013 3.444 1.064 1.043
C2 2.610 0.041 1.027 0.321 0.160 0.089
O3 2.431 1.194 1.278 -0.053 -0.035 -0.019
O4 1.966 -1.005 1.633 0.041 -0.034 -0.037
O5 1.065 -0.518 2.652 -0.012 0.006 -0.007
C6 -0.216 -1.018 2.293 -0.011 -0.001 0.020
C7 -0.744 -0.435 1.013 0.003 -0.019 -0.007
C8 -1.297 -1.263 0.041 -0.009 0.021 -0.010
C9 -1.805 -0.728 -1.138 0.016 -0.008 0.035
C10 -1.746 0.644 -1.344 -0.015 -0.008 -0.026
C11 -2.237 1.222 -2.638 -0.022 0.003 0.022
F12 -1.263 1.268 -3.559 0.027 0.000 -0.020
F13 -2.688 2.472 -2.490 0.000 -0.003 0.003
F14 -3.231 0.498 -3.164 -0.003 -0.002 -0.002
C15 -1.185 1.480 -0.384 0.020 0.029 0.023
C16 -0.689 0.941 0.794 -0.015 -0.010 -0.026
H17 3.335 -0.072 -0.953 0.271 0.108 0.044
H18 3.514 -1.596 -0.048 0.255 0.018 0.075
H19 4.875 -0.120 0.378 -4.267 -1.284 -1.186
H20 -0.192 -2.108 2.244 0.004 0.000 -0.003
H21 -0.825 -0.718 3.147 0.005 -0.004 -0.011
H22 -1.332 -2.332 0.203 0.001 0.003 0.002
H23 -2.238 -1.371 -1.889 -0.007 -0.005 -0.012
H24 -1.141 2.546 -0.554 -0.002 -0.010 -0.003
H25 -0.232 1.581 1.534 0.009 0.010 0.012

C=C[C@H](Cc1ccccc1)O/C=C\c1cccs1

atom x y z Fx Fy Fz
C1 -0.958 0.518 -3.944 0.008 0.027 0.017
C2 -0.652 0.432 -2.652 0.009 -0.002 0.000
C3 -0.776 -0.831 -1.864 -0.014 0.002 0.008
C4 -1.909 -0.780 -0.828 0.027 0.002 0.004
C5 -1.771 0.351 0.154 -0.045 -0.007 -0.034
C6 -0.935 0.227 1.263 0.000 0.012 -0.008
C7 -0.769 1.286 2.147 0.036 0.025 0.086
C8 -1.446 2.483 1.939 0.031 -0.148 -0.046
C9 -2.290 2.614 0.840 3.168 -5.460 1.000
C10 -2.449 1.554 -0.045 0.092 -0.105 0.048
O11 0.485 -1.033 -1.214 0.010 -0.020 0.014
C12 0.673 -2.280 -0.718 0.012 0.031 -0.001
C13 1.545 -2.544 0.267 -0.022 -0.020 -0.022
C14 2.348 -1.574 0.983 0.015 0.012 0.023
C15 2.505 -0.220 0.791 -0.007 0.008 -0.003
C16 3.364 0.378 1.749 0.009 -0.047 0.023
C17 3.853 -0.521 2.656 -0.024 0.029 -0.042
S18 3.270 -2.098 2.348 -0.005 -0.007 -0.006
H19 -0.884 1.455 -4.477 0.001 0.000 -0.006
H20 -1.291 -0.346 -4.502 -0.008 -0.024 -0.012
H21 -0.315 1.302 -2.101 -0.007 -0.006 -0.005
H22 -0.959 -1.669 -2.545 -0.001 -0.003 -0.004
H23 -1.923 -1.734 -0.296 0.001 -0.004 -0.004
H24 -2.848 -0.694 -1.374 -0.015 -0.002 -0.005
H25 -0.403 -0.701 1.430 0.004 -0.006 0.001
H26 -0.110 1.175 2.997 -0.016 -0.007 -0.030
H27 -1.323 3.305 2.629 0.003 0.021 0.007
H28 -2.761 3.428 0.695 -3.280 5.670 -1.018
H29 -3.105 1.659 -0.900 -0.003 0.011 -0.003
H30 0.100 -3.072 -1.188 -0.005 -0.003 0.003
H31 1.645 -3.584 0.545 0.004 0.005 0.000
H32 2.015 0.313 -0.007 0.001 0.001 0.000
H33 3.609 1.428 1.763 0.009 0.022 0.000
H34 4.524 -0.339 3.478 0.011 -0.004 0.016

O=[N+]([O-])/C=C\C=C/[C@H]1CO1

atom x y z Fx Fy Fz
O1 -3.109 -3.260 -0.973 0.000 0.005 0.001
N2 -2.047 -2.655 -0.875 0.001 -0.007 0.000
O3 -0.954 -3.114 -1.178 -0.003 0.004 0.000
C4 -2.148 -1.306 -0.354 -0.007 -0.016 -0.002
C5 -1.130 -0.448 -0.197 -0.014 -0.002 0.005
C6 0.277 -0.605 -0.506 0.025 0.003 0.003
C7 1.204 0.328 -0.223 -0.009 0.000 0.005
C8 0.994 1.619 0.447 -0.078 0.024 0.110
C9 2.080 2.213 1.236 -1.013 2.429 2.524
O10 1.790 2.698 -0.068 0.129 -0.011 0.235
H11 -3.167 -1.069 -0.104 0.015 0.004 -0.003
H12 -1.439 0.503 0.214 -0.005 0.007 0.004
H13 0.586 -1.518 -0.986 -0.007 0.000 -0.001
H14 2.232 0.138 -0.509 0.006 -0.007 -0.010
H15 -0.015 1.913 0.701 -0.010 -0.001 -0.002
H16 3.015 1.675 1.328 0.016 0.130 0.142
H17 1.785 3.022 2.209 0.953 -2.564 -3.013